# Geometry and vibrations (computed, gas phase, Å, at the energy minimum)

## C[C@H](COc1ccccc1)OC(=O)C[N+](=O)[O-], C11H13NO5

30
C11H13NO5
H 2.722 -1.374 0.605
H -3.508 1.755 -1.435
H 2.175 0.610 -0.642
H -1.596 -0.941 -0.576
C 1.993 -0.701 1.057
H -3.301 1.876 1.035
C -1.033 -1.867 -0.671
C 2.168 0.680 0.443
O -1.150 -3.624 -2.162
H 0.748 1.475 -1.773
H -1.358 -2.608 0.051
O -1.547 -1.624 -2.913
N -1.269 -2.417 -2.030
O 0.666 -1.200 0.755
C -2.418 1.784 0.420
C -1.388 1.604 -1.742
H -1.060 1.759 2.097
H -1.465 1.547 -2.818
C -0.024 1.600 0.239
O 1.263 -1.637 -1.379
C 0.442 -1.571 -0.508
C -0.130 1.552 -1.149
H 1.362 -0.018 2.988
C -2.535 1.717 -0.967
H 1.928 -1.697 2.957
H 3.090 -0.368 2.860
H 3.125 1.084 0.768
C -1.168 1.722 1.023
O 1.176 1.582 0.907
C 2.096 -0.698 2.562

Frequencies (harmonic, cm-1): 30, 37, 48, 54, 75, 106, 109, 125, 192, 212, 214, 236, 291, 330, 395, 404, 419, 439, 467, 502, 565, 582, 598, 621, 667, 701, 705, 776, 797, 811, 839, 840, 910, 927, 954, 959, 982, 991, 1000, 1014, 1019, 1026, 1045, 1096, 1101, 1155, 1171, 1188, 1195, 1217, 1233, 1261, 1302, 1328, 1353, 1366, 1373, 1392, 1407, 1416, 1432, 1451, 1488, 1494, 1507, 1511, 1532, 1623, 1635, 1646, 1815, 3056, 3074, 3083, 3100, 3136, 3139, 3148, 3180, 3186, 3197, 3204, 3210, 3217
Zero-point energy: 620 kJ/mol
Entropy at 298.15 K (vibrations below 60 cm^-1 counted as 60): 535.4 J/(mol K)
Rotational constants (GHz): 0.581, 0.457, 0.306

## C[C@H](CP(C)C)OC(=O)CC(F)(F)F, C8H14F3O2P

28
C8H14F3O2P
H -3.272 -0.230 2.416
H -0.106 -2.147 -2.323
P -2.697 -0.628 0.099
C 1.851 0.212 0.129
H -0.779 0.827 -0.241
O 1.371 0.481 1.197
H -3.856 0.837 -1.456
F 4.215 0.961 1.701
F 5.067 2.006 0.023
H -1.105 -2.875 -1.059
H -1.231 -0.014 -1.733
H -4.628 0.832 0.128
C 0.009 -1.167 -0.420
H 3.807 -0.107 -0.666
H -1.912 0.810 1.935
H -1.653 -0.906 2.285
H 2.986 1.306 -1.306
C 3.167 0.732 -0.399
H 0.650 -3.120 -1.052
C -3.666 0.853 -0.383
C 3.911 1.605 0.575
F 3.229 2.703 0.897
O 1.298 -0.598 -0.781
C -1.082 -0.136 -0.658
C -0.144 -2.408 -1.266
H 0.062 -1.420 0.639
H -3.148 1.778 -0.125
C -2.344 -0.188 1.847

Frequencies (harmonic, cm-1): 14, 23, 38, 46, 99, 111, 114, 153, 183, 203, 208, 223, 236, 248, 282, 310, 338, 347, 390, 436, 465, 533, 537, 609, 661, 687, 730, 759, 761, 801, 830, 851, 884, 901, 931, 937, 947, 967, 986, 1066, 1080, 1147, 1153, 1176, 1235, 1251, 1258, 1317, 1319, 1319, 1335, 1377, 1397, 1423, 1434, 1458, 1460, 1465, 1470, 1477, 1481, 1499, 1508, 1806, 3025, 3028, 3031, 3048, 3079, 3092, 3093, 3114, 3118, 3128, 3128, 3131, 3138, 3145
Zero-point energy: 574 kJ/mol
Entropy at 298.15 K (vibrations below 60 cm^-1 counted as 60): 545.7 J/(mol K)
Rotational constants (GHz): 1.191, 0.241, 0.222

## C[C@H](CP(C)C)OC(=O)CCCO, C9H19O3P

32
C9H19O3P
H 3.455 -0.898 1.412
H -3.120 -1.402 0.667
H 2.624 0.604 -0.377
H -3.447 2.696 -1.066
O 2.905 -0.833 -1.855
H -1.733 3.153 -1.142
C -1.699 0.994 0.714
H 4.304 0.104 -0.638
C -2.481 2.445 -1.504
P -2.043 0.710 -1.086
H 1.651 -2.687 1.244
C 3.124 -1.311 0.459
C 3.270 -0.247 -0.607
H 3.778 -2.147 0.208
C -0.333 0.702 -1.760
O 1.105 0.203 1.768
C 1.697 -1.817 0.587
H 2.919 -0.150 -2.526
H 0.154 -0.252 -1.568
H -2.566 2.546 -2.585
H -2.584 -1.996 2.248
H -0.828 1.643 0.826
H 1.305 -2.137 -0.378
C 0.763 -0.789 1.172
C -1.521 -0.265 1.551
H -2.563 1.533 1.112
H 0.270 1.508 -1.335
C -2.775 -1.103 1.655
H -1.164 0.018 2.541
H -0.387 0.835 -2.841
O -0.518 -1.132 0.966
H -3.562 -0.526 2.138

Frequencies (harmonic, cm-1): 38, 41, 51, 59, 84, 118, 148, 170, 179, 207, 221, 229, 232, 243, 246, 256, 283, 324, 356, 407, 439, 498, 554, 603, 677, 686, 713, 727, 792, 824, 835, 853, 887, 898, 926, 927, 960, 966, 985, 1036, 1074, 1077, 1091, 1112, 1173, 1182, 1230, 1234, 1248, 1278, 1279, 1314, 1326, 1330, 1371, 1382, 1396, 1416, 1425, 1452, 1454, 1467, 1469, 1471, 1476, 1477, 1488, 1496, 1508, 1535, 1781, 3017, 3020, 3022, 3030, 3049, 3052, 3060, 3070, 3075, 3086, 3103, 3109, 3109, 3120, 3125, 3129, 3137, 3139, 3862
Zero-point energy: 724 kJ/mol
Entropy at 298.15 K (vibrations below 60 cm^-1 counted as 60): 545.3 J/(mol K)
Rotational constants (GHz): 0.918, 0.450, 0.344